Geometry, computed (gas phase, Å, at the energy minimum)

18
C5H9NO3
H 2.073 -0.740 0.190
O 1.020 -1.756 -2.449
H -2.368 0.925 1.503
H -0.181 2.392 -0.092
C 1.138 -1.942 -1.266
O 1.388 -3.160 -0.744
C -1.554 1.445 2.008
N -0.971 0.469 -0.763
H 0.455 -1.249 0.627
C -0.210 1.330 0.135
C 0.505 0.392 -0.739
H 1.445 -3.766 -1.493
O -0.303 1.040 1.479
H -1.291 0.983 -1.574
H -1.550 1.189 3.063
C 1.063 -0.887 -0.198
H -1.692 2.525 1.899
H 1.033 0.810 -1.586

Structure: CO[C@@H]1N[C@@H]1CC(=O)O

17
C4H10N2O
O -1.010 -0.265 0.712
H 0.546 1.938 1.193
H -1.380 -2.292 0.529
N 0.218 -1.006 -1.226
N 1.396 1.969 0.645
H 2.621 0.650 -0.401
H -2.819 -1.244 0.437
C 1.632 0.651 0.059
H 0.651 1.062 -1.862
H 2.145 2.211 1.279
H 1.592 -0.173 0.773
H -0.011 -1.167 -2.199
H -1.993 -1.483 1.992
C -1.849 -1.389 0.920
H -1.598 0.208 -1.223
C 0.597 0.407 -1.001
C -0.736 -0.078 -0.627

Structure: CO[C@@H]1N[C@@H]1CN

17
C4H10N2O
C -2.218 0.981 1.476
C 0.811 -0.589 0.266
N -0.512 -1.018 -0.261
H -2.832 0.194 1.031
N 1.395 0.093 -1.991
H -2.557 1.177 2.488
C -0.329 0.324 0.312
H 2.113 0.097 -2.702
H -0.965 -1.598 0.438
H 2.356 -1.472 -0.880
H 1.100 -1.001 1.225
O -0.861 0.582 1.563
H 2.689 0.180 -0.361
H 0.637 -0.491 -2.324
H -0.422 1.131 -0.405
C 1.911 -0.477 -0.753
H -2.318 1.889 0.877

Structure: CO[C@@H]1N[C@H]1CN

14
C3H6N2O3
H 0.511 2.047 -0.586
H -1.540 -1.775 -1.074
C -0.800 0.560 -0.205
H -1.871 0.417 -0.098
O 2.181 0.789 0.228
H 0.024 -2.077 -1.861
C -0.001 0.922 1.003
O -0.208 -0.185 -1.193
C -0.467 -1.576 -1.035
N -0.317 1.901 -0.011
H -0.393 1.025 2.002
N 1.368 0.373 1.034
H -0.063 -1.942 -0.090
O 1.576 -0.478 1.886

Structure: CO[C@@H]1N[C@@H]1[N+](=O)[O-]

14
C3H6N2O3
N -1.035 -0.611 -0.063
H -1.491 2.075 -0.128
H -1.154 -1.127 -0.931
O 0.637 -2.492 -1.162
C -0.442 2.344 -0.005
H -0.356 3.211 0.640
O 0.267 1.289 0.633
C 0.214 0.137 -0.102
H 0.763 0.136 -1.039
H -0.004 2.569 -0.980
H 0.111 -1.194 1.710
O 1.550 -2.922 0.763
N 0.823 -2.279 0.029
C 0.118 -1.134 0.635

Structure: CO[C@@H]1N[C@H]1[N+](=O)[O-]

22
C9H10FNO
C -0.656 -0.854 0.988
H -2.509 -0.398 -3.246
H 0.442 -1.760 2.487
H -2.647 -0.827 -0.798
C -0.535 -0.619 -0.474
C 0.695 -0.374 -1.080
C -1.687 -0.630 -1.258
F -0.314 0.084 -4.515
C 1.443 1.722 2.367
H -1.525 -1.433 1.279
H -0.714 0.213 2.931
H 1.841 2.632 1.930
N 0.590 -1.082 1.750
O 0.374 1.301 1.538
C -1.625 -0.393 -2.627
H 1.587 -0.375 -0.472
H 1.721 0.058 -2.931
H 1.092 1.930 3.381
C -0.183 0.128 1.986
C -0.388 -0.147 -3.192
C 0.776 -0.135 -2.446
H 2.222 0.958 2.403

Structure: CO[C@@H]1N[C@@H]1c1ccc(F)cc1